Conformers, computed (isolated molecules, atoms numbered as in the SMILES, hydrogens last, ±0.004 eV):

**C[C@@H]1CCC[C@H]1[C@H](C)c1cnn[nH]1**

conformer: shape | relative energy (eV)
1: C5-C6-C7-C8 -58°; C6-C7-C9-C10 83° | 0.000
2: C5-C6-C7-C8 -175°; C6-C7-C9-C10 86° | 0.025
3: C5-C6-C7-C8 55°; C6-C7-C9-C10 116° | 0.036
4: C5-C6-C7-C8 63°; C6-C7-C9-C10 -101° | 0.038
5: C5-C6-C7-C8 -159°; C6-C7-C9-C10 -97° | 0.069

**C[C@@H]1CCC[C@@H]1[C@H](O)[C@@]12CCN[C@@H]1CO2**

1: C5-C6-C7-O8 -61°; C6-C7-O8-H28 -178°; C6-C7-C9-C10 -62°; hydrogen bond O8-H···O15 2.17 Å | 0.000
2: C5-C6-C7-O8 -168°; C6-C7-O8-H28 -69°; C6-C7-C9-C10 -179° | 0.020
3: C5-C6-C7-O8 -175°; C6-C7-O8-H28 -51°; C6-C7-C9-C10 54° | 0.051
4: C5-C6-C7-O8 166°; C6-C7-O8-H28 -160°; C6-C7-C9-C10 -88°; hydrogen bond O8-H···O15 1.97 Å | 0.056
5: C5-C6-C7-O8 -58°; C6-C7-O8-H28 -71°; C6-C7-C9-C10 -173° | 0.093

**C[C@@H]1CCC[C@H]1[C@@H](O)[C@@]12CCN[C@@H]1CO2**

1: C5-C6-C7-O8 -177°; C6-C7-O8-H28 172°; C6-C7-C9-C10 -48°; hydrogen bond O8-H···O15 2.15 Å | 0.000
2: C5-C6-C7-O8 168°; C6-C7-O8-H28 71°; C6-C7-C9-C10 60°; hydrogen bond O8-H···O15 2.25 Å | 0.004
3: C5-C6-C7-O8 63°; C6-C7-O8-H28 83°; C6-C7-C9-C10 47°; hydrogen bond O8-H···O15 2.17 Å | 0.026
4: C5-C6-C7-O8 159°; C6-C7-O8-H28 69°; C6-C7-C9-C10 58°; hydrogen bond O8-H···O15 2.23 Å | 0.031
5: C5-C6-C7-O8 75°; C6-C7-O8-H28 -180°; C6-C7-C9-C10 -54° | 0.049

**C[C@@H]1CCC[C@H]1CC(=O)c1nnc[nH]1**

1: C5-C6-C7-C8 -59°; C6-C7-C8-O9 104°; C7-C8-C10-N11 -4° | 0.000
2: C5-C6-C7-C8 -66°; C6-C7-C8-O9 -11°; C7-C8-C10-N11 -2° | 0.009
3: C5-C6-C7-C8 -177°; C6-C7-C8-O9 -115°; C7-C8-C10-N11 4° | 0.028
4: C5-C6-C7-C8 -174°; C6-C7-C8-O9 77°; C7-C8-C10-N11 -3° | 0.031
5: C5-C6-C7-C8 60°; C6-C7-C8-O9 -79°; C7-C8-C10-N11 4° | 0.040